**Bond lengths and angles (computed, gas phase, atoms numbered as in the SMILES, hydrogens last)**

O=C/C=C/C=C/C=C\CC(=O)O

| bond | length (Å) |
| --- | --- |
| O1=C2 | 1.212 |
| C2-C3 | 1.461 |
| C3=C4 | 1.347 |
| C4-C5 | 1.441 |
| C5=C6 | 1.349 |
| C6-C7 | 1.446 |
| C7=C8 | 1.343 |
| C8-C9 | 1.495 |
| C9-C10 | 1.507 |
| C10=O11 | 1.201 |
| C10-O12 | 1.348 |
| C2-H13 | 1.106 |
| C3-H14 | 1.083 |
| C4-H15 | 1.086 |
| C5-H16 | 1.084 |
| C6-H17 | 1.084 |
| C7-H18 | 1.084 |
| C8-H19 | 1.081 |
| C9-H20 | 1.095 |
| C9-H21 | 1.088 |
| O12-H22 | 0.965 |

| angle | value (degrees) |
| --- | --- |
| O1-C2-C3 | 124.2 |
| C2-C3-C4 | 120.5 |
| C3-C4-C5 | 124.5 |
| C4-C5-C6 | 123.0 |
| C5-C6-C7 | 123.1 |
| C6-C7-C8 | 126.0 |
| C7-C8-C9 | 125.5 |
| C8-C9-C10 | 112.4 |
| C9-C10-O11 | 126.2 |
| C9-C10-O12 | 110.9 |
| O11-C10-O12 | 122.9 |

O=C/C=C/C=C\C=C\CC(=O)O

| bond | length (Å) |
| --- | --- |
| O1=C2 | 1.212 |
| C2-C3 | 1.462 |
| C3=C4 | 1.347 |
| C4-C5 | 1.444 |
| C5=C6 | 1.351 |
| C6-C7 | 1.448 |
| C7=C8 | 1.340 |
| C8-C9 | 1.492 |
| C9-C10 | 1.507 |
| C10=O11 | 1.201 |
| C10-O12 | 1.348 |
| C2-H13 | 1.106 |
| C3-H14 | 1.083 |
| C4-H15 | 1.085 |
| C5-H16 | 1.083 |
| C6-H17 | 1.084 |
| C7-H18 | 1.084 |
| C8-H19 | 1.083 |
| C9-H20 | 1.094 |
| C9-H21 | 1.089 |
| O12-H22 | 0.966 |

| angle | value (degrees) |
| --- | --- |
| O1-C2-C3 | 124.3 |
| C2-C3-C4 | 120.4 |
| C3-C4-C5 | 123.8 |
| C4-C5-C6 | 125.5 |
| C5-C6-C7 | 126.4 |
| C6-C7-C8 | 122.4 |
| C7-C8-C9 | 123.5 |
| C8-C9-C10 | 112.5 |
| C9-C10-O11 | 125.9 |
| C9-C10-O12 | 111.2 |
| O11-C10-O12 | 123.0 |